## Bond dissociation enthalpies, computed (gas phase, 298.15 K, ±2 kJ/mol)

### CSC1CCN(C(=O)O)C1

| bond | radicals formed | bond dissociation enthalpy (kJ/mol) |
| --- | --- | --- |
| C-O | CSC1CCN([C]=O)C1 + [OH] | 456.2 |
| O-H | CSC1CCN(C([O])=O)C1 + [H] | 455.6 |
| C-H | CSC1[CH]CN(C(=O)O)C1 + [H] | 408.6 |
| C-N | CSC1CC[N]C1 + O=[C]O | 402.1 |
| C-H | [CH2]SC1CCN(C(=O)O)C1 + [H] | 392.5 |
| C-H | CSC1C[CH]N(C(=O)O)C1 + [H] | 389.2 |
| C-H | CSC1[CH]N(C(=O)O)CC1 + [H] | 387.7 |
| C-H | CS[C]1CCN(C(=O)O)C1 + [H] | 386.8 |
| C-S | [CH3] + O=C(O)N1CCC([S])C1 | 311.3 |
| C-S | C[S] + O=C(O)N1C[CH]CC1 | 299.6 |

### CSCC1CO1

| bond | radicals formed | bond dissociation enthalpy (kJ/mol) |
| --- | --- | --- |
| C-H | CSCC1[CH]O1 + [H] | 434.0 |
| C-H | CSC[C]1CO1 + [H] | 423.5 |
| C-H | [CH2]SCC1CO1 + [H] | 394.4 |
| C-H | CS[CH]C1CO1 + [H] | 384.5 |
| C-C | [CH2]SC + [CH]1CO1 | 371.4 |
| C-S | [CH3] + [S]CC1CO1 | 311.0 |
| C-S | C[S] + [CH2]C1CO1 | 297.1 |

### CCCNCC(C)C

| bond | radicals formed | bond dissociation enthalpy (kJ/mol) |
| --- | --- | --- |
| C-H | [CH2]C(C)CNCCC + [H] | 425.7 |
| C-H | [CH2]CCNCC(C)C + [H] | 422.1 |
| C-H | C[CH]CNCC(C)C + [H] | 413.5 |
| C-H | CCCNC[C](C)C + [H] | 406.2 |
| N-H | CCC[N]CC(C)C + [H] | 389.1 |
| C-H | CCCN[CH]C(C)C + [H] | 384.2 |
| C-H | CC[CH]NCC(C)C + [H] | 383.9 |
| C-C | [CH3] + [CH2]CNCC(C)C | 374.3 |
| C-C | C[CH]CNCCC + [CH3] | 371.1 |
| C-N | CCC[NH] + [CH2]C(C)C | 344.6 |
| C-N | [CH2]CC + CC(C)C[NH] | 342.6 |
| C-C | [CH2]C + [CH2]NCC(C)C | 337.9 |
| C-C | [CH2]NCCC + C[CH]C | 335.7 |

### COCOc1cccc(CN)c1

| bond | radicals formed | bond dissociation enthalpy (kJ/mol) |
| --- | --- | --- |
| C-H | COCOc1[c]ccc(CN)c1 + [H] | 475.3 |
| C-H | COCOc1cc[c]c(CN)c1 + [H] | 474.6 |
| C-H | COCOc1[c]c(CN)ccc1 + [H] | 472.2 |
| C-H | COCOc1c[c]cc(CN)c1 + [H] | 470.3 |
| C-O | COC[O] + NCc1c[c]ccc1 | 420.5 |
| N-H | COCOc1cccc(C[NH])c1 + [H] | 419.0 |
| C-H | [CH2]OCOc1cccc(CN)c1 + [H] | 408.2 |
| C-H | CO[CH]Oc1cccc(CN)c1 + [H] | 407.7 |
| C-C | COCOc1c[c]ccc1 + [CH2]N | 397.8 |
| C-O | C[O] + [CH2]Oc1cccc(CN)c1 | 372.9 |
| C-O | [CH3] + NCc1cccc(OC[O])c1 | 351.9 |
| C-H | COCOc1cccc([CH]N)c1 + [H] | 334.9 |
| C-N | [CH2]c1cccc(OCOC)c1 + [NH2] | 306.0 |
| C-O | [CH2]OC + NCc1cccc([O])c1 | 287.4 |

### Oc1cccc2ccc(Cc3ccccc3)cc12

| bond | radicals formed | bond dissociation enthalpy (kJ/mol) |
| --- | --- | --- |
| C-H | Oc1cc[c]c2ccc(Cc3ccccc3)cc12 + [H] | 476.6 |
| C-H | Oc1[c]ccc2ccc(Cc3ccccc3)cc12 + [H] | 474.8 |
| C-H | Oc1cccc2c[c]c(Cc3ccccc3)cc12 + [H] | 472.8 |
| C-H | Oc1cccc2[c]cc(Cc3ccccc3)cc12 + [H] | 472.7 |
| C-H | Oc1cccc2ccc(Cc3cc[c]cc3)cc12 + [H] | 472.1 |
| C-H | Oc1c[c]cc2ccc(Cc3ccccc3)cc12 + [H] | 471.8 |
| C-H | Oc1cccc2ccc(Cc3[c]cccc3)cc12 + [H] | 470.8 |
| C-H | Oc1cccc2ccc(Cc3c[c]ccc3)cc12 + [H] | 470.3 |
| C-H | Oc1cccc2ccc(Cc3ccccc3)[c]c12 + [H] | 468.5 |
| C-O | [OH] + [c]1cccc2ccc(Cc3ccccc3)cc12 | 468.1 |
| C-C | Oc1cccc2cc[c]cc12 + [CH2]c1ccccc1 | 382.3 |
| C-C | [CH2]c1ccc2cccc(O)c2c1 + [c]1ccccc1 | 376.1 |
| C-H | Oc1cccc2ccc([CH]c3ccccc3)cc12 + [H] | 351.3 |
| O-H | [O]c1cccc2ccc(Cc3ccccc3)cc12 + [H] | 340.2 |

### COCC1C(=O)NC(=O)C1C#N

| bond | radicals formed | bond dissociation enthalpy (kJ/mol) |
| --- | --- | --- |
| N-H | COCC1C(=O)[N]C(=O)C1C#N + [H] | 514.9 |
| C-C | COCC1[CH]C(=O)NC1=O + [C]#N | 464.7 |
| C-H | [CH2]OCC1C(=O)NC(=O)C1C#N + [H] | 408.3 |
| C-H | CO[CH]C1C(=O)NC(=O)C1C#N + [H] | 401.9 |
| C-H | COC[C]1C(=O)NC(=O)C1C#N + [H] | 398.7 |
| C-H | COCC1[C](C#N)C(=O)NC1=O + [H] | 370.4 |
| C-O | C[O] + [CH2]C1C(=O)NC(=O)C1C#N | 369.6 |
| C-C | [CH2]OC + N#CC1[CH]C(=O)NC1=O | 359.2 |
| C-O | [CH3] + N#CC1C(=O)NC(=O)C1C[O] | 359.2 |